Conformers (calculated, gas phase, atoms numbered as in the SMILES, hydrogens last, ±0.1 kcal/mol):

Nc1cccc(Cc2ccccc2)n1:

{"conformer": "1", "shape": "H15-N1-C2-C3 -164°; C5-C6-C7-C8 -91°; C6-C7-C8-C9 -62°", "relative_energy_kcal_per_mol": 0.00}
{"conformer": "2", "shape": "H15-N1-C2-C3 28°; C5-C6-C7-C8 -107°; C6-C7-C8-C9 90°", "relative_energy_kcal_per_mol": 0.09}
{"conformer": "3", "shape": "H15-N1-C2-C3 -29°; C5-C6-C7-C8 74°; C6-C7-C8-C9 67°", "relative_energy_kcal_per_mol": 0.19}
{"conformer": "4", "shape": "H15-N1-C2-C3 163°; C5-C6-C7-C8 61°; C6-C7-C8-C9 63°", "relative_energy_kcal_per_mol": 0.29}

CO[C@@H]1CCN(OC(C)=O)C(=O)C1:

{"conformer": "1", "shape": "C1-O2-C3-C4 -169°; C5-N6-O7-C8 84°; N6-O7-C8-C9 171°", "relative_energy_kcal_per_mol": 0.00}
{"conformer": "2", "shape": "C1-O2-C3-C4 -174°; C5-N6-O7-C8 -84°; N6-O7-C8-C9 -171°", "relative_energy_kcal_per_mol": 0.17}
{"conformer": "3", "shape": "C1-O2-C3-C4 -170°; C5-N6-O7-C8 128°; N6-O7-C8-C9 172°", "relative_energy_kcal_per_mol": 0.57}
{"conformer": "4", "shape": "C1-O2-C3-C4 -171°; C5-N6-O7-C8 -124°; N6-O7-C8-C9 -171°", "relative_energy_kcal_per_mol": 1.57}
{"conformer": "5", "shape": "C1-O2-C3-C4 62°; C5-N6-O7-C8 84°; N6-O7-C8-C9 170°", "relative_energy_kcal_per_mol": 2.47}

N[C@@H]1CCC[C@@](CC(F)(F)F)(C(F)F)[C@@]1(F)C(F)(F)F:

{"conformer": "1", "shape": "H21-N1-C2-C3 70°; C5-C6-C7-C8 28°; C6-C7-C8-F9 54°; C5-C6-C12-F13 -166°; C6-C15-C17-F18 -157°; N1 on C2 equatorial; C7 on C6 equatorial; C12 on C6 axial; F16 on C15 axial; C17 on C15 equatorial", "relative_energy_kcal_per_mol": 0.00}
{"conformer": "2", "shape": "H21-N1-C2-C3 -65°; C5-C6-C7-C8 174°; C6-C7-C8-F9 -34°; C5-C6-C12-F13 43°; C6-C15-C17-F18 -64°; N1 on C2 axial; C7 on C6 axial; C12 on C6 equatorial; F16 on C15 equatorial; C17 on C15 axial", "relative_energy_kcal_per_mol": 0.41}
{"conformer": "3", "shape": "H21-N1-C2-C3 55°; C5-C6-C7-C8 40°; C6-C7-C8-F9 50°; C5-C6-C12-F13 70°; C6-C15-C17-F18 -154°; N1 on C2 equatorial; C7 on C6 equatorial; C12 on C6 axial; F16 on C15 axial; C17 on C15 equatorial", "relative_energy_kcal_per_mol": 0.97}
{"conformer": "4", "shape": "H21-N1-C2-C3 -58°; C5-C6-C7-C8 61°; C6-C7-C8-F9 -50°; C5-C6-C12-F13 -53°; C6-C15-C17-F18 -68°; N1 on C2 axial; C7 on C6 axial; C12 on C6 equatorial; F16 on C15 equatorial; C17 on C15 axial", "relative_energy_kcal_per_mol": 1.30}
{"conformer": "5", "shape": "H21-N1-C2-C3 56°; C5-C6-C7-C8 -76°; C6-C7-C8-F9 -76°; C5-C6-C12-F13 -56°; C6-C15-C17-F18 -31°; N1 on C2 equatorial; C7 on C6 equatorial; C12 on C6 axial; F16 on C15 axial; C17 on C15 equatorial", "relative_energy_kcal_per_mol": 1.60}

N[C@@H]1CCC[C@](CC(F)(F)F)(C(F)F)[C@]1(F)C(F)(F)F:

{"conformer": "1", "shape": "H21-N1-C2-C3 -47°; C5-C6-C7-C8 -44°; C6-C7-C8-F9 71°; C5-C6-C12-F13 151°; C6-C15-C17-F18 -62°; N1 on C2 axial; C7 on C6 equatorial; C12 on C6 axial; F16 on C15 axial; C17 on C15 equatorial", "relative_energy_kcal_per_mol": 0.00}
{"conformer": "2", "shape": "H21-N1-C2-C3 180°; C5-C6-C7-C8 179°; C6-C7-C8-F9 157°; C5-C6-C12-F13 -41°; C6-C15-C17-F18 66°; N1 on C2 equatorial; C7 on C6 axial; C12 on C6 equatorial; F16 on C15 equatorial; C17 on C15 axial", "relative_energy_kcal_per_mol": 2.56}
{"conformer": "3", "shape": "H21-N1-C2-C3 -43°; C5-C6-C7-C8 -69°; C6-C7-C8-F9 170°; C5-C6-C12-F13 166°; C6-C15-C17-F18 173°", "relative_energy_kcal_per_mol": 4.33}
{"conformer": "4", "shape": "H21-N1-C2-C3 45°; C5-C6-C7-C8 -68°; C6-C7-C8-F9 -73°; C5-C6-C12-F13 44°; C6-C15-C17-F18 -175°; N1 on C2 axial; C7 on C6 equatorial; C12 on C6 axial; F16 on C15 axial; C17 on C15 equatorial", "relative_energy_kcal_per_mol": 4.47}
{"conformer": "5", "shape": "H21-N1-C2-C3 -169°; C5-C6-C7-C8 70°; C6-C7-C8-F9 82°; C5-C6-C12-F13 56°; C6-C15-C17-F18 -64°; N1 on C2 axial; C7 on C6 equatorial; C12 on C6 axial; F16 on C15 axial; C17 on C15 equatorial", "relative_energy_kcal_per_mol": 4.72}

CC#CC[C@@H](C(=O)O)c1ccc([N+](=O)[O-])cc1:

{"conformer": "1", "shape": "C3-C4-C5-C6 179°; C4-C5-C6-O7 28°; C5-C6-O8-H24 -177°; C4-C5-C9-C10 111°; C11-C12-N13-O14 -179°", "relative_energy_kcal_per_mol": 0.00}
{"conformer": "2", "shape": "C3-C4-C5-C6 65°; C4-C5-C6-O7 39°; C5-C6-O8-H24 -177°; C4-C5-C9-C10 114°; C11-C12-N13-O14 -178°", "relative_energy_kcal_per_mol": 0.32}
{"conformer": "3", "shape": "C3-C4-C5-C6 58°; C4-C5-C6-O7 -132°; C5-C6-O8-H24 179°; C4-C5-C9-C10 125°; C11-C12-N13-O14 1°", "relative_energy_kcal_per_mol": 1.34}
{"conformer": "4", "shape": "C3-C4-C5-C6 -59°; C4-C5-C6-O7 123°; C5-C6-O8-H24 180°; C4-C5-C9-C10 99°; C11-C12-N13-O14 179°", "relative_energy_kcal_per_mol": 1.39}
{"conformer": "5", "shape": "C3-C4-C5-C6 173°; C4-C5-C6-O7 -135°; C5-C6-O8-H24 179°; C4-C5-C9-C10 118°; C11-C12-N13-O14 180°", "relative_energy_kcal_per_mol": 1.39}

CC(=O)O[C@@H]1CCCC[C@@H]1CN:

{"conformer": "1", "shape": "C1-C2-O4-C5 -179°; C2-O4-C5-C6 -82°; C9-C10-C11-N12 176°; C10-C11-N12-H28 -71°; O4 on C5 axial; C11 on C10 equatorial", "relative_energy_kcal_per_mol": 0.00}
{"conformer": "2", "shape": "C1-C2-O4-C5 180°; C2-O4-C5-C6 -83°; C9-C10-C11-N12 66°; C10-C11-N12-H28 -73°; O4 on C5 axial; C11 on C10 equatorial", "relative_energy_kcal_per_mol": 0.53}
{"conformer": "3", "shape": "C1-C2-O4-C5 178°; C2-O4-C5-C6 -80°; C9-C10-C11-N12 -47°; C10-C11-N12-H28 -63°; O4 on C5 axial; C11 on C10 equatorial", "relative_energy_kcal_per_mol": 1.35}
{"conformer": "4", "shape": "C1-C2-O4-C5 180°; C2-O4-C5-C6 -82°; C9-C10-C11-N12 62°; C10-C11-N12-H28 -74°; O4 on C5 equatorial; C11 on C10 axial", "relative_energy_kcal_per_mol": 1.79}
{"conformer": "5", "shape": "C1-C2-O4-C5 -178°; C2-O4-C5-C6 -84°; C9-C10-C11-N12 155°; C10-C11-N12-H28 -177°; O4 on C5 equatorial; C11 on C10 axial", "relative_energy_kcal_per_mol": 1.87}